## Calculated isomers (gas phase, 298.15 K)

### C7H8N2O3 (±0.9 kJ/mol)

| isomer | enthalpy above the lowest of these (kJ/mol) |
| --- | --- |
| C1OC[C@H]2Cc3nnoc3[C@H]2O1 | 0 |
| C1OC[C@H]2Cc3nnoc3[C@@H]2O1 | 23 |

### C5H8OS (±0.7 kJ/mol)

| isomer | enthalpy above the lowest of these (kJ/mol) |
| --- | --- |
| CC(=O)/C=C(/C)S | 0 |
| CC(=O)/C=C(\C)S | 17 |

### C6H6ClN (±0.8 kJ/mol)

| isomer | enthalpy above the lowest of these (kJ/mol) |
| --- | --- |
| C#CC/C=C/C=N/Cl | 0 |
| C#CC/C=C/C=N\Cl | 3 |
| C#CC/C=C\C=N\Cl | 11 |
| C#CC/C=C\C=N/Cl | 15 |

### C8H7NOS2 (±2 kJ/mol)

| isomer | enthalpy above the lowest of these (kJ/mol) |
| --- | --- |
| N#CCSC(=O)Cc1cccs1 | 0 |
| N#CCC(=O)SCc1cccs1 | 1 |